**Reaction thermochemistry, calculated (gas phase, 298.15 K, ±0.8 kcal/mol)**

reaction: type; heat of reaction (kcal/mol); Gibbs energy of reaction (kcal/mol)
- CC1CC(=O)N(C2CC2)C1 + chlorine, ClCl = CC1CN(C2CC2)C(=O)C1Cl + hydrogen chloride, Cl: chlorination of a saturated carbon; -27.6; -27.0
- CC1CC(=O)N(C2CC2)C1 + hydrogen, [H][H] = CC1CC(=O)N(C(C)C)C1: opening of the three-membered ring with hydrogen; -39.8; -31.8
- CC1CC(=O)N(C2CC2)C1 + chlorine, ClCl = O=C1CC(CCl)CN1C1CC1 + hydrogen chloride, Cl: chlorination of a saturated carbon; -28.7; -28.0
- CC1CC(=O)N(C2CC2)C1 + hydrogen, [H][H] = CCCN1CC(C)CC1=O: opening of the three-membered ring with hydrogen; -38.0; -30.2
- C#Cc1ccc2cccc(CC)c2c1 + nitric acid, O[N+](=O)[O-] = C#Cc1cc([N+](=O)[O-])c2cccc(CC)c2c1 + water, O: nitration of the aromatic ring with nitric acid; -25.9; -24.4
- C#Cc1ccc2cccc(CC)c2c1 + chlorine, ClCl = C#Cc1ccc2cccc(CCCl)c2c1 + hydrogen chloride, Cl: chlorination of a saturated carbon; -28.7; -28.2
- C#Cc1ccc2cccc(CC)c2c1 + chlorine, ClCl = C#Cc1ccc2cccc(C(C)Cl)c2c1 + hydrogen chloride, Cl: chlorination of a saturated carbon; -29.0; -28.2
- C#Cc1ccc2cccc(CC)c2c1 + methane, C = C#Cc1ccc2cccc(C)c2c1 + ethane, CC: exchange of groups with methane; 2.1; 1.2
- C#Cc1ccc2cccc(CC)c2c1 + hydrogen, [H][H] = C=Cc1ccc2cccc(CC)c2c1: hydrogenation of the C#C bond to C=C; -41.2; -32.3
- C#Cc1ccc2cccc(CC)c2c1 + chlorine, ClCl = C#Cc1cc2c(CC)cccc2cc1Cl + hydrogen chloride, Cl: chlorination of the aromatic ring; -28.2; -27.6
- C#Cc1ccc2cccc(CC)c2c1 + nitric acid, O[N+](=O)[O-] = C#Cc1ccc2cccc(CC)c2c1[N+](=O)[O-] + water, O: nitration of the aromatic ring with nitric acid; -20.2; -18.4
- C#Cc1ccc2cccc(CC)c2c1 + chlorine, ClCl = C#Cc1ccc2ccc(Cl)c(CC)c2c1 + hydrogen chloride, Cl: chlorination of the aromatic ring; -29.4; -28.9